Calculated positions (Å), a relaxed molecule. Atoms in no particular order

C1: at (0.11, 0.73, -1.24)
C2: at (-0.29, 2.06, -1.17)
C3: at (-0.61, -2.43, 0.92)
C4: at (-1.09, -1.68, 3.36)
C5: at (0.07, 2.95, -2.17)
H6: at (1.85, 0.84, -4.15)
H7: at (-0.45, 0.20, 4.10)
H8: at (0.29, -1.17, 4.89)
H9: at (-1.70, -2.35, 0.90)
H10: at (1.20, -0.74, -2.37)
C11: at (-0.31, -0.19, -0.13)
O12: at (-0.90, 0.25, 0.84)
C13: at (1.22, 3.42, -4.28)
C14: at (-0.65, -0.80, 4.49)
C15: at (0.88, 0.29, -2.31)
H16: at (-0.24, 3.99, -2.13)
N17: at (1.53, 4.16, -5.11)
C18: at (0.84, 2.50, -3.24)
C19: at (-0.09, -1.91, 2.23)
O20: at (1.09, -1.69, 2.43)
H21: at (-1.42, -0.77, 5.25)
H22: at (-0.30, -2.05, -1.19)
C23: at (0.03, -1.66, -0.23)
H24: at (1.11, -1.76, -0.20)
C25: at (1.25, 1.17, -3.31)
O26: at (-2.17, -2.23, 3.31)
H27: at (-0.35, -3.48, 0.85)
H28: at (-0.89, 2.38, -0.33)

SMILES: CC(=O)C(=O)CCC(=O)c1ccc(C#N)cc1